A distorted molecule: calculated positions (Å) and forces (kJ/mol/Å, ±0.9); atoms in the order of the SMILES, hydrogens last

# C=CC/C=C/O[C@H](C#N)C=C

Energy above the relaxed shape: 552.8 kJ/mol

22
positions, forces
C 0.780 -2.281 -2.186 1184.5 -1521.4 945.9
C 0.332 -1.586 -2.945 -1068.6 1453.2 -1283.9
C -0.477 -0.313 -2.549 25.3 -135.4 -79.8
C -0.236 0.151 -1.227 -440.6 1.8 613.4
C -1.302 0.122 -0.276 321.4 -8.9 -133.7
O -1.326 0.326 1.104 165.3 33.2 -79.0
C 0.016 0.709 1.683 -244.9 -600.0 -304.5
C 0.927 -0.453 1.557 -1330.2 1737.5 91.9
N 1.533 -1.282 1.539 1305.3 -1761.1 -54.3
C -0.214 1.143 2.941 -7.3 281.9 698.1
C 0.264 2.331 3.399 -222.8 62.9 185.7
H 1.531 -3.102 -2.684 -192.6 119.1 144.7
H 0.976 -2.198 -1.183 -27.1 35.8 222.1
H 0.226 -1.651 -4.012 60.9 -64.4 -37.7
H -1.543 -0.401 -2.760 0.2 -27.0 10.6
H -0.149 0.483 -3.121 69.7 136.4 -202.9
H 0.642 0.383 -0.715 196.7 31.6 -49.1
H -2.220 -0.233 -0.616 -158.9 -31.8 -20.5
H 0.371 1.401 1.104 197.2 410.2 -315.4
H -0.692 0.535 3.737 26.4 3.7 -104.8
H 0.622 3.155 2.815 59.6 -21.2 -69.8
H -0.056 2.754 4.444 80.5 -136.0 -176.9